**Computed electron affinities of radicals (isolated molecules, 298.15 K, from a machine-learned potential, ±0.03 eV)**

radical: anion, electron affinity (eV)
CS(=O)(=O)c1ccc2cccc(C[NH])c2c1: CS(=O)(=O)c1ccc2cccc(C[NH-])c2c1, 1.593
[CH2]S(=O)(=O)c1ccc2cccc(C3CC3)c2c1: [CH2-]S(=O)(=O)c1ccc2cccc(C3CC3)c2c1, 2.437
[CH2]S(=O)(=O)c1ccc2cccc(CN)c2c1: [CH2-]S(=O)(=O)c1ccc2cccc(CN)c2c1, 2.462
[CH2]S(=O)(=O)c1ccc2cccc(Br)c2c1: [CH2-]S(=O)(=O)c1ccc2cccc(Br)c2c1, 2.557
[CH2]S(=O)(=O)c1ccc2cccc(C(F)(F)F)c2c1: [CH2-]S(=O)(=O)c1ccc2cccc(C(F)(F)F)c2c1, 2.610
[CH2]S(=O)(=O)c1ccc2cccc(C=O)c2c1: [CH2-]S(=O)(=O)c1ccc2cccc(C=O)c2c1, 2.635
[CH2]S(=O)(=O)c1ccc2cccc(C#N)c2c1: [CH2-]S(=O)(=O)c1ccc2cccc(C#N)c2c1, 2.690